Electron affinities of radicals, computed (isolated molecules, 298.15 K, ±2 kJ/mol)

radical: anion; electron affinity (kJ/mol)
COC(=O)[C]1CCCC(N)O1: COC(=O)[C-]1CCCC(N)O1; 125.4